Calculated bonds broken and formed (gas phase, 298.15 K, bond dissociation enthalpies in kJ/mol, from a machine-learned potential, ±2 kJ/mol):

2-hydroxymethylpyridine (OCc1ccccn1) + water (O) -> OCO + pyridine (c1ccncc1): ΔH 43 kJ/mol
  broken: C-C in 2-hydroxymethylpyridine (OCc1ccccn1) 409, O-H in water (O) 496
  formed: C-O in OCO 413, C-H in pyridine (c1ccncc1) 449